## Heats of reaction, computed (gas phase, 298.15 K, ±0.6 kcal/mol)

{"reaction": "CC(C)(C)C1CNC1=O + C → CC + CC(C)C1CNC1=O", "type": "exchange of groups with methane", "reaction_enthalpy_kcal_per_mol": 5.2, "delta_g_kcal_per_mol": 3.7, "log10_k": -2.7}
{"reaction": "CC(C)(C)C1CNC1=O + ClCl → CC(C)(C)C1(Cl)CNC1=O + Cl", "type": "chlorination of a saturated carbon", "reaction_enthalpy_kcal_per_mol": -28.4, "delta_g_kcal_per_mol": -27.4, "log10_k": 20.1}
{"reaction": "CC(C)(C)C1CNC1=O + ClCl → CC(C)(CCl)C1CNC1=O + Cl", "type": "chlorination of a saturated carbon", "reaction_enthalpy_kcal_per_mol": -28.7, "delta_g_kcal_per_mol": -28.1, "log10_k": 20.6}
{"reaction": "CC(C)(C)C1NC(=O)C1Br + ClCl → CC(C)(C)C1(Cl)NC(=O)C1Br + Cl", "type": "chlorination of a saturated carbon", "reaction_enthalpy_kcal_per_mol": -28.4, "delta_g_kcal_per_mol": -27.2, "log10_k": 20.0}
{"reaction": "CC(C)(C)C1NC(=O)C1Br + N → CC(C)(C)C1NC(=O)C1N + Br", "type": "exchange of bromine for amino", "reaction_enthalpy_kcal_per_mol": 1.7, "delta_g_kcal_per_mol": 2.2, "log10_k": -1.6}
{"reaction": "CC(C)(C)C1NC(=O)C1Br + ClCl → CC(C)(CCl)C1NC(=O)C1Br + Cl", "type": "chlorination of a saturated carbon", "reaction_enthalpy_kcal_per_mol": -28.4, "delta_g_kcal_per_mol": -27.5, "log10_k": 20.2}
{"reaction": "CC(C)(C)C1NC(=O)C1Br + C → CC(C)C + CC1NC(=O)C1Br", "type": "exchange of groups with methane", "reaction_enthalpy_kcal_per_mol": 5.4, "delta_g_kcal_per_mol": 3.4, "log10_k": -2.5}
{"reaction": "CC(C)(C)C1NC(=O)C1Br + Cl → CC(C)(C)C1NC(=O)C1Cl + Br", "type": "exchange of bromine for chlorine", "reaction_enthalpy_kcal_per_mol": 2.3, "delta_g_kcal_per_mol": 2.3, "log10_k": -1.7}
{"reaction": "CC(C)(C)C1NC(=O)C1Br → CC(C)(C)C1=CC(=O)N1 + Br", "type": "loss of hydrogen bromide", "reaction_enthalpy_kcal_per_mol": 25.5, "delta_g_kcal_per_mol": 14.5, "log10_k": -10.6}